Calculated electron affinities of radicals (gas phase, 298.15 K, from a machine-learned potential, ±0.6 kcal/mol)

{"radical": "[CH2]C(=O)NCCC(N)CCc1ccccc1", "anion": "[CH2-]C(=O)NCCC(N)CCc1ccccc1", "electron_affinity_kcal_per_mol": 39.0}
{"radical": "[NH]C=C=Cc1ccc(C(F)(F)F)cc1", "anion": "[NH-]C=C=Cc1ccc(C(F)(F)F)cc1", "electron_affinity_kcal_per_mol": 46.3}
{"radical": "CC(=O)[N]CCC(N)CCc1ccccc1", "anion": "CC(=O)[N-]CCC(N)CCc1ccccc1", "electron_affinity_kcal_per_mol": 70.2}